Computed reaction energies (isolated molecules, 298.15 K, machine-learned potential, ±0.6 kcal/mol)

{"reaction": "C#CCCOCOC + ClCl (chlorine) ⇌ C#CCC(Cl)OCOC + Cl (hydrogen chloride)", "heat_of_reaction_kcal_per_mol": -33.7, "gibbs_energy_of_reaction_kcal_per_mol": -32.5}
{"reaction": "C#CCCOCOC + [H][H] (hydrogen) ⇌ C=CCCOCOC", "heat_of_reaction_kcal_per_mol": -40.0, "gibbs_energy_of_reaction_kcal_per_mol": -30.9}
{"reaction": "C#CCCOCOC + C (methane) ⇌ C#CCC (ethylacetylene) + COCOC", "heat_of_reaction_kcal_per_mol": 5.3, "gibbs_energy_of_reaction_kcal_per_mol": 3.9}
{"reaction": "C#CCCOCOC + C (methane) ⇌ C#C (acetylene) + CCCOCOC", "heat_of_reaction_kcal_per_mol": 6.6, "gibbs_energy_of_reaction_kcal_per_mol": 7.0}
{"reaction": "C#CCOCBr + C (methane) ⇌ C#CC (propyne) + COCBr", "heat_of_reaction_kcal_per_mol": 1.4, "gibbs_energy_of_reaction_kcal_per_mol": 0.0}
{"reaction": "C#CCOCBr + [H][H] (hydrogen) ⇌ C=CCOCBr", "heat_of_reaction_kcal_per_mol": -42.6, "gibbs_energy_of_reaction_kcal_per_mol": -33.8}
{"reaction": "C#CCOCBr + N (ammonia) ⇌ C#CCOCN + Br (hydrogen bromide)", "heat_of_reaction_kcal_per_mol": 1.3, "gibbs_energy_of_reaction_kcal_per_mol": 1.6}
{"reaction": "C#CCOCBr + ClCl (chlorine) ⇌ C#CCOC(Cl)Br + Cl (hydrogen chloride)", "heat_of_reaction_kcal_per_mol": -26.3, "gibbs_energy_of_reaction_kcal_per_mol": -25.8}
{"reaction": "C#CCOCC#N + ClCl (chlorine) ⇌ C#CCOC(Cl)C#N + Cl (hydrogen chloride)", "heat_of_reaction_kcal_per_mol": -26.4, "gibbs_energy_of_reaction_kcal_per_mol": -25.8}
{"reaction": "C#CCOCC#N + ClCl (chlorine) ⇌ C#CC(Cl)OCC#N + Cl (hydrogen chloride)", "heat_of_reaction_kcal_per_mol": -27.3, "gibbs_energy_of_reaction_kcal_per_mol": -26.8}
{"reaction": "C#CCOCC#N + [H][H] (hydrogen) ⇌ C=CCOCC#N", "heat_of_reaction_kcal_per_mol": -42.6, "gibbs_energy_of_reaction_kcal_per_mol": -33.7}
{"reaction": "C#CCOCC#N + C (methane) ⇌ C#C (acetylene) + CCOCC#N", "heat_of_reaction_kcal_per_mol": 3.3, "gibbs_energy_of_reaction_kcal_per_mol": 3.0}
{"reaction": "C#CCOCC(=O)OC + ClCl (chlorine) ⇌ C#CC(Cl)OCC(=O)OC + Cl (hydrogen chloride)", "heat_of_reaction_kcal_per_mol": -30.3, "gibbs_energy_of_reaction_kcal_per_mol": -29.6}
{"reaction": "C#CCOCC(=O)OC + ClCl (chlorine) ⇌ C#CCOC(Cl)C(=O)OC + Cl (hydrogen chloride)", "heat_of_reaction_kcal_per_mol": -29.6, "gibbs_energy_of_reaction_kcal_per_mol": -29.2}
{"reaction": "C#CCOCC(=O)OC + C (methane) ⇌ C#CCOC (methoxymethylacetylene) + COC(C)=O (methyl acetate)", "heat_of_reaction_kcal_per_mol": 1.0, "gibbs_energy_of_reaction_kcal_per_mol": -1.9}
{"reaction": "C#CCOCC(=O)OC + C (methane) ⇌ C#C (acetylene) + CCOCC(=O)OC", "heat_of_reaction_kcal_per_mol": 2.6, "gibbs_energy_of_reaction_kcal_per_mol": 2.3}
{"reaction": "C#CCOCC(C)C + [H][H] (hydrogen) ⇌ C=CCOCC(C)C", "heat_of_reaction_kcal_per_mol": -42.1, "gibbs_energy_of_reaction_kcal_per_mol": -33.3}
{"reaction": "C#CCOCC(C)C + ClCl (chlorine) ⇌ C#CCOCC(C)CCl + Cl (hydrogen chloride)", "heat_of_reaction_kcal_per_mol": -29.1, "gibbs_energy_of_reaction_kcal_per_mol": -28.3}
{"reaction": "C#CCOCC(C)C + C (methane) ⇌ C#CCOCC + CCC (propane)", "heat_of_reaction_kcal_per_mol": 4.4, "gibbs_energy_of_reaction_kcal_per_mol": 2.5}
{"reaction": "C#CCOCC(C)C + ClCl (chlorine) ⇌ C#CCOC(Cl)C(C)C + Cl (hydrogen chloride)", "heat_of_reaction_kcal_per_mol": -34.8, "gibbs_energy_of_reaction_kcal_per_mol": -33.8}
{"reaction": "C#CCOCC(F)(F)F + ClCl (chlorine) ⇌ C#CC(Cl)OCC(F)(F)F + Cl (hydrogen chloride)", "heat_of_reaction_kcal_per_mol": -28.9, "gibbs_energy_of_reaction_kcal_per_mol": -28.3}
{"reaction": "C#CCOCC(F)(F)F + ClCl (chlorine) ⇌ C#CCOC(Cl)C(F)(F)F + Cl (hydrogen chloride)", "heat_of_reaction_kcal_per_mol": -29.0, "gibbs_energy_of_reaction_kcal_per_mol": -28.3}
{"reaction": "C#CCOCC(F)(F)F + C (methane) ⇌ C#CCOCC + FC(F)F (fluoroform)", "heat_of_reaction_kcal_per_mol": 5.0, "gibbs_energy_of_reaction_kcal_per_mol": 3.0}
{"reaction": "C#CCOCC(F)(F)F + C (methane) ⇌ C#C (acetylene) + CCOCC(F)(F)F", "heat_of_reaction_kcal_per_mol": 3.2, "gibbs_energy_of_reaction_kcal_per_mol": 2.6}
{"reaction": "C#CCOCC(N)=O + C (methane) ⇌ C#C (acetylene) + CCOCC(N)=O", "heat_of_reaction_kcal_per_mol": 3.0, "gibbs_energy_of_reaction_kcal_per_mol": 2.8}
{"reaction": "C#CCOCC(N)=O + [H][H] (hydrogen) ⇌ C=CCOCC(N)=O", "heat_of_reaction_kcal_per_mol": -42.4, "gibbs_energy_of_reaction_kcal_per_mol": -33.5}
{"reaction": "C#CCOCC(N)=O + O (water) ⇌ C#CCOCC(=O)O + N (ammonia)", "heat_of_reaction_kcal_per_mol": 3.4, "gibbs_energy_of_reaction_kcal_per_mol": 3.9}
{"reaction": "C#CCOCC(N)=O + ClCl (chlorine) ⇌ C#CC(Cl)OCC(N)=O + Cl (hydrogen chloride)", "heat_of_reaction_kcal_per_mol": -28.9, "gibbs_energy_of_reaction_kcal_per_mol": -28.2}
{"reaction": "C#CCOCC=C + O (water) ⇌ C#CCOCC(C)O", "heat_of_reaction_kcal_per_mol": -14.7, "gibbs_energy_of_reaction_kcal_per_mol": -3.5}
{"reaction": "C#CCOCC=C + BrBr (bromine) ⇌ C#CCOCC(Br)CBr", "heat_of_reaction_kcal_per_mol": -29.7, "gibbs_energy_of_reaction_kcal_per_mol": -18.0}
{"reaction": "C#CCOCC=C + Br (hydrogen bromide) ⇌ C#CCOCCCBr", "heat_of_reaction_kcal_per_mol": -18.7, "gibbs_energy_of_reaction_kcal_per_mol": -7.8}
{"reaction": "C#CCOCC=C + [H][H] (hydrogen) ⇌ C#CCOCCC", "heat_of_reaction_kcal_per_mol": -31.2, "gibbs_energy_of_reaction_kcal_per_mol": -22.6}